# Computed bond lengths and angles (isolated molecules, atoms numbered as in the SMILES, hydrogens last)

## C[S@@](=O)[C@H]1CC[C@H](c2ccc([N+](=O)[O-])cc2)C1

bond	length (Å)
C1-S2	1.795
S2=O3	1.486
S2-C4	1.816
C4-C5	1.545
C5-C6	1.528
C6-C7	1.531
C7-C8	1.502
C8:C9	1.395
C9:C10	1.389
C10:C11	1.384
C11-N12	1.467
N12=O13	1.222
N12-O14	1.223
C11:C15	1.387
C15:C16	1.386
C7-C17	1.535
C17-C4	1.540
C16:C8	1.398

angle	value (degrees)
C1-S2-O3	106.6
C1-S2-C4	97.9
O3-S2-C4	106.3
S2-C4-C5	108.3
S2-C4-C17	111.9
C5-C4-C17	106.2
C4-C5-C6	104.9
C5-C6-C7	102.8
C6-C7-C8	115.4
C6-C7-C17	102.6
C8-C7-C17	114.3
C7-C8-C9	120.3
C7-C8-C16	121.1
C9-C8-C16	118.6

## C[S@@](=O)[C@H]1CC[C@H](c2cccs2)C1

bond	length (Å)
C1-S2	1.796
S2=O3	1.486
S2-C4	1.815
C4-C5	1.544
C5-C6	1.526
C6-C7	1.530
C7-C8	1.493
C8:C9	1.367
C9:C10	1.423
C10:C11	1.364
C11:S12	1.714
C7-C13	1.538
C13-C4	1.541
S12:C8	1.726

angle	value (degrees)
C1-S2-O3	106.5
C1-S2-C4	97.7
O3-S2-C4	106.4
S2-C4-C5	108.5
S2-C4-C13	112.3
C5-C4-C13	106.2
C4-C5-C6	104.4
C5-C6-C7	102.6
C6-C7-C8	116.0
C6-C7-C13	102.7
C8-C7-C13	114.2
C7-C8-C9	127.8
C7-C8-S12	121.7
C9-C8-S12	110.4